# Calculated conformers (isolated molecules, atoms numbered as in the SMILES, hydrogens last, machine-learned potential, ±0.1 kcal/mol)

## C=C[C@H](S/C=C/CO)C1CC1

conformer: shape, ΔE (kcal/mol)
1: C1-C2-C3-S4 -118°; C2-C3-S4-C5 66°; C3-S4-C5-C6 176°; C5-C6-C7-O8 -116°; C6-C7-O8-H20 51°, 0.00
2: C1-C2-C3-S4 -114°; C2-C3-S4-C5 68°; C3-S4-C5-C6 148°; C5-C6-C7-O8 -4°; C6-C7-O8-H20 -63°, 0.26
3: C1-C2-C3-S4 123°; C2-C3-S4-C5 162°; C3-S4-C5-C6 146°; C5-C6-C7-O8 -116°; C6-C7-O8-H20 54°, 0.47
4: C1-C2-C3-S4 126°; C2-C3-S4-C5 -57°; C3-S4-C5-C6 154°; C5-C6-C7-O8 9°; C6-C7-O8-H20 61°, 0.56
5: C1-C2-C3-S4 124°; C2-C3-S4-C5 -63°; C3-S4-C5-C6 -149°; C5-C6-C7-O8 118°; C6-C7-O8-H20 171°, 0.93

## C=C[C@H](S/C=C/CO)[C@H]1CO1

1: C1-C2-C3-S4 126°; C2-C3-S4-C5 -60°; C3-S4-C5-C6 -151°; C5-C6-C7-O8 -123°; C6-C7-O8-H20 56°, 0.00
2: C1-C2-C3-S4 124°; C2-C3-S4-C5 -61°; C3-S4-C5-C6 -146°; C5-C6-C7-O8 3°; C6-C7-O8-H20 65°, 0.40
3: C1-C2-C3-S4 -119°; C2-C3-S4-C5 60°; C3-S4-C5-C6 174°; C5-C6-C7-O8 -116°; C6-C7-O8-H20 54°, 0.66
4: C1-C2-C3-S4 -118°; C2-C3-S4-C5 176°; C3-S4-C5-C6 140°; C5-C6-C7-O8 -2°; C6-C7-O8-H20 -69°, 1.03
5: C1-C2-C3-S4 -110°; C2-C3-S4-C5 70°; C3-S4-C5-C6 -143°; C5-C6-C7-O8 4°; C6-C7-O8-H20 67°, 1.14

## C=C[C@H](S/C=C/CO)[C@@H]1CO1

1: C1-C2-C3-S4 115°; C2-C3-S4-C5 -61°; C3-S4-C5-C6 -153°; C5-C6-C7-O8 -116°; C6-C7-O8-H20 54°, 0.00
2: C1-C2-C3-S4 -115°; C2-C3-S4-C5 -177°; C3-S4-C5-C6 143°; C5-C6-C7-O8 117°; C6-C7-O8-H20 -57°, 0.48
3: C1-C2-C3-S4 -115°; C2-C3-S4-C5 179°; C3-S4-C5-C6 171°; C5-C6-C7-O8 -116°; C6-C7-O8-H20 53°, 0.99
4: C1-C2-C3-S4 120°; C2-C3-S4-C5 -62°; C3-S4-C5-C6 -142°; C5-C6-C7-O8 2°; C6-C7-O8-H20 64°, 1.36
5: C1-C2-C3-S4 1°; C2-C3-S4-C5 73°; C3-S4-C5-C6 178°; C5-C6-C7-O8 -118°; C6-C7-O8-H20 53°, 1.69

## C=C[C@H](S/C=C\CO)[C@H]1CO1

1: C1-C2-C3-S4 -114°; C2-C3-S4-C5 -64°; C3-S4-C5-C6 153°; C5-C6-C7-O8 -133°; C6-C7-O8-H20 59°, 0.00
2: C1-C2-C3-S4 -119°; C2-C3-S4-C5 61°; C3-S4-C5-C6 156°; C5-C6-C7-O8 -135°; C6-C7-O8-H20 59°, 0.00
3: C1-C2-C3-S4 -113°; C2-C3-S4-C5 68°; C3-S4-C5-C6 154°; C5-C6-C7-O8 -135°; C6-C7-O8-H20 60°, 0.03
4: C1-C2-C3-S4 126°; C2-C3-S4-C5 162°; C3-S4-C5-C6 147°; C5-C6-C7-O8 -133°; C6-C7-O8-H20 61°, 0.08
5: C1-C2-C3-S4 126°; C2-C3-S4-C5 -61°; C3-S4-C5-C6 -131°; C5-C6-C7-O8 56°; C6-C7-O8-H20 -62°, 0.39

## C=C[C@H](S/C=C/CO)[Si](C)(C)C

1: C1-C2-C3-S4 -125°; C2-C3-S4-C5 63°; C3-S4-C5-C6 158°; C5-C6-C7-O8 -115°; C6-C7-O8-H21 54°, 0.00
2: C1-C2-C3-S4 -126°; C2-C3-S4-C5 58°; C3-S4-C5-C6 -155°; C5-C6-C7-O8 -120°; C6-C7-O8-H21 53°, 0.07
3: C1-C2-C3-S4 -126°; C2-C3-S4-C5 57°; C3-S4-C5-C6 -154°; C5-C6-C7-O8 -10°; C6-C7-O8-H21 -61°, 0.63
4: C1-C2-C3-S4 -124°; C2-C3-S4-C5 65°; C3-S4-C5-C6 150°; C5-C6-C7-O8 124°; C6-C7-O8-H21 168°, 1.17
5: C1-C2-C3-S4 -123°; C2-C3-S4-C5 64°; C3-S4-C5-C6 148°; C5-C6-C7-O8 3°; C6-C7-O8-H21 -179°, 1.17

## C=C[C@H](S/C=C\CO)[Si](C)(C)C

1: C1-C2-C3-S4 -127°; C2-C3-S4-C5 60°; C3-S4-C5-C6 -159°; C5-C6-C7-O8 132°; C6-C7-O8-H21 -57°, 0.00
2: C1-C2-C3-S4 16°; C2-C3-S4-C5 69°; C3-S4-C5-C6 157°; C5-C6-C7-O8 -132°; C6-C7-O8-H21 59°, 0.43
3: C1-C2-C3-S4 -124°; C2-C3-S4-C5 63°; C3-S4-C5-C6 152°; C5-C6-C7-O8 -144°; C6-C7-O8-H21 -176°, 0.68
4: C1-C2-C3-S4 -122°; C2-C3-S4-C5 65°; C3-S4-C5-C6 156°; C5-C6-C7-O8 -147°; C6-C7-O8-H21 -176°, 0.74
5: C1-C2-C3-S4 -129°; C2-C3-S4-C5 58°; C3-S4-C5-C6 -158°; C5-C6-C7-O8 147°; C6-C7-O8-H21 177°, 0.99